Computed conformers (gas phase, atoms numbered as in the SMILES, hydrogens last, ±0.1 kcal/mol):

**CC#CCC(=O)OC(=O)COC(F)(F)F**

conformer,shape,energy above the lowest (kcal/mol)
1,C3-C4-C5-O6 120°; C4-C5-O7-C8 167°; C5-O7-C8-O9 134°; O7-C8-C10-O11 -23°; C8-C10-O11-C12 -87°,0.00
2,C3-C4-C5-O6 143°; C4-C5-O7-C8 -41°; C5-O7-C8-O9 -24°; O7-C8-C10-O11 177°; C8-C10-O11-C12 -96°,0.42
3,C3-C4-C5-O6 -5°; C4-C5-O7-C8 165°; C5-O7-C8-O9 134°; O7-C8-C10-O11 -22°; C8-C10-O11-C12 -87°,0.65
4,C3-C4-C5-O6 -3°; C4-C5-O7-C8 162°; C5-O7-C8-O9 137°; O7-C8-C10-O11 -25°; C8-C10-O11-C12 168°,0.83
5,C3-C4-C5-O6 132°; C4-C5-O7-C8 -164°; C5-O7-C8-O9 -132°; O7-C8-C10-O11 20°; C8-C10-O11-C12 88°,1.23

**CC(=O)Cc1ccc[nH]1**

conformer,shape,energy above the lowest (kcal/mol)
1,C1-C2-C4-C5 96°; C2-C4-C5-C6 -126°,0.00
2,C1-C2-C4-C5 -147°; C2-C4-C5-C6 142°; hydrogen bond N9-H···O3 2.18 Å,0.05
3,C1-C2-C4-C5 -127°; C2-C4-C5-C6 136°; hydrogen bond N9-H···O3 2.23 Å,0.07
4,C1-C2-C4-C5 50°; C2-C4-C5-C6 77°,2.23

**Brc1coc(C2CC2)n1**

conformer,shape,energy above the lowest (kcal/mol)
1,O4-C5-C6-C7 -146°,0.00
2,O4-C5-C6-C7 -35°,0.39

**C#C[C@@H]1CS[C@H](S(C)(=O)=O)C1**

conformer,shape,energy above the lowest (kcal/mol)
1,S5-C6-S7-C8 57°,0.00
2,S5-C6-S7-C8 -57°,0.96
3,S5-C6-S7-C8 176°,1.66
4,S5-C6-S7-C8 -61°,2.46
5,S5-C6-S7-C8 52°,4.26

**C1CS[C@@H]2CCC[C@@H]3CNC[C@@H]3[C@@H]2C1**

conformer,shape,energy above the lowest (kcal/mol)
1,C5 on C4 axial; C12 on C13 equatorial,0.00
2,differs in other angles,4.31
3,differs in other angles,6.08
4,differs in other angles,7.42
5,differs in other angles,7.48

**NC/C=C/c1cccc(S)c1**

conformer,shape,energy above the lowest (kcal/mol)
1,H12-N1-C2-C3 -177°; N1-C2-C3-C4 -124°; C3-C4-C5-C6 10°; C8-C9-S10-H21 0°,0.00
2,H12-N1-C2-C3 -175°; N1-C2-C3-C4 -125°; C3-C4-C5-C6 166°; C8-C9-S10-H21 -179°,0.02
3,H12-N1-C2-C3 -65°; N1-C2-C3-C4 123°; C3-C4-C5-C6 -8°; C8-C9-S10-H21 177°,0.04
4,H12-N1-C2-C3 -66°; N1-C2-C3-C4 125°; C3-C4-C5-C6 169°; C8-C9-S10-H21 3°,0.05
5,H12-N1-C2-C3 52°; N1-C2-C3-C4 -117°; C3-C4-C5-C6 167°; C8-C9-S10-H21 2°,0.11